Geometry and vibrations of C=C[C@H]1CCC(=O)[C@@H](C(=O)OC)C1, C10H14O3 (calculated, isolated molecules, Å, at the energy minimum)

Vibrational wavenumbers, cm⁻¹: 44, 64, 78, 86, 105, 158, 170, 197, 229, 249, 296, 325, 337, 362, 456, 478, 513, 526, 668, 682, 708, 757, 789, 863, 877, 920, 939, 962, 989, 1002, 1020, 1028, 1077, 1096, 1116, 1134, 1151, 1185, 1186, 1211, 1232, 1248, 1276, 1296, 1311, 1321, 1341, 1352, 1368, 1387, 1403, 1466, 1477, 1480, 1494, 1497, 1507, 1508, 1694, 1774, 1804, 3008, 3028, 3035, 3045, 3052, 3068, 3091, 3100, 3121, 3134, 3145, 3151, 3182, 3237
Zero-point energy: 596.1 kJ/mol
Entropy at 298.15 K (vibrations below 60 cm^-1 counted as 60): 479.9 J/(mol K)
Rotational constants (GHz): 1.488, 0.463, 0.386

27
C=C[C@H]1CCC(=O)[C@@H](C(=O)OC)C1 C10H14O3
H -1.262 -0.054 -2.971
C -1.583 -0.225 0.451
C -0.967 -0.359 -1.967
C 0.160 -0.200 2.208
O -0.337 0.633 3.130
H -0.645 -0.762 4.630
O -2.268 -0.859 1.220
H 0.908 -1.305 -0.157
H 2.030 1.567 -3.410
H 0.905 0.094 4.705
C 1.434 -0.298 -2.636
C 0.829 -0.218 -0.224
C -0.185 0.267 0.816
H 1.814 0.184 0.015
O 0.787 -1.195 2.463
H -2.105 1.204 -1.020
H -0.224 1.359 0.812
H 2.863 0.086 -4.136
C -0.153 0.195 4.481
H 0.388 1.282 -1.699
C 0.425 0.188 -1.643
H -0.928 -1.452 -1.962
C -2.011 0.116 -0.953
C 2.147 0.491 -3.437
H 1.574 -1.375 -2.682
H -0.606 0.962 5.099
H -2.988 -0.327 -1.133